Distorted molecules, calculated positions (Å), displacements from the relaxed shape (Å), forces (eV/Å, ±0.009) and work on the way back, half of force times distance (eV). Atoms in the order of the SMILES, hydrogens last

COC(=O)[C@H](CN)CC(C)C:

{"atoms": ["C", "O", "C", "O", "C", "C", "N", "C", "C", "C", "C", "H", "H", "H", "H", "H", "H", "H", "H", "H", "H", "H", "H", "H", "H", "H", "H", "H"],
 "positions": [[-0.326, -3.831, -1.08], [0.198, -2.433, -1.013], [0.312, -1.845, 0.301], [-0.074, -2.582, 1.116], [0.83, -0.46, 0.169], [1.187, -0.234, 1.457], [0.336, -0.021, 2.431], [-0.635, 0.26, -0.213], [-0.252, 1.929, -0.171], [-1.637, 2.625, -0.484], [0.786, 2.288, -1.385], [0.315, -4.447, -0.551], [-1.471, -3.844, -0.608], [-0.361, -3.931, -2.161], [1.414, -0.597, -0.631], [1.786, 0.836, 1.608], [1.989, -0.708, 2.007], [0.583, 0.388, 3.562], [-0.039, -0.85, 2.933], [-0.884, 0.016, -1.294], [-1.462, 0.21, 0.459], [-0.203, 2.23, 0.807], [-2.317, 2.451, 0.112], [-1.368, 3.65, -0.693], [-1.825, 2.341, -1.692], [1.046, 3.245, -1.139], [0.533, 1.864, -2.136], [1.781, 1.82, -0.964]],
 "displacements": [[0.059, -0.051, 0.029], [0.127, -0.008, 0.028], [0.082, 0.105, 0.097], [-0.11, 0.04, -0.074], [0.181, 0.04, -0.028], [-0.047, -0.131, -0.092], [0.137, -0.003, -0.144], [-0.08, -0.095, 0.014], [0.035, 0.072, 0.092], [-0.069, 0.037, 0.161], [-0.051, 0.068, -0.159], [0.012, -0.01, 0.036], [-0.1, 0.024, 0.051], [0.063, 0.09, 0.004], [-0.015, -0.188, -0.07], [0.093, -0.044, 0.162], [-0.046, 0.101, 0.21], [-0.009, 0.036, 0.132], [0.094, 0.101, 0.154], [-0.005, -0.012, -0.075], [-0.087, 0.044, -0.008], [-0.196, 0.056, 0.062], [0.057, 0.095, 0.061], [0.053, -0.018, -0.048], [0.067, 0.047, -0.046], [0.068, -0.055, 0.125], [-0.066, -0.014, 0.1], [-0.008, 0.046, -0.026]],
 "forces": [[-3.521, 3.777, 0.258], [0.271, 0.25, 0.102], [-0.939, -3.002, -6.054], [-0.521, -0.593, 4.449], [-8.191, -2.897, -0.947], [10.593, 6.518, 4.994], [-7.851, 1.005, 10.164], [3.76, 3.636, -1.71], [-3.271, -2.879, -4.681], [8.486, 0.72, -10.574], [4.093, 0.875, 14.635], [1.011, -1.41, 0.812], [3.085, -0.139, -1.208], [-0.013, -0.661, 0.212], [2.806, 0.846, -2.647], [-0.893, -1.626, -1.555], [1.125, -1.912, -1.727], [0.435, -0.465, -4.922], [-0.096, -0.124, -1.735], [0.209, 0.138, 1.516], [-0.129, -0.98, 0.564], [1.999, 0.476, 2.453], [-6.889, -1.62, 5.65], [-0.471, 0.72, 0.792], [-0.411, 0.219, 3.226], [0.07, 3.044, -1.171], [-3.202, -4.146, -9.705], [-1.545, 0.233, -1.189]],
 "work": [[0.196], [-0.018], [0.49], [0.148], [0.786], [0.906], [1.271], [0.335], [0.376], [1.131], [1.238], [-0.028], [0.187], [0.03], [0.008], [0.132], [0.304], [0.335], [0.144], [0.058], [0.018], [0.107], [0.101], [0.038], [0.083], [0.155], [0.351], [-0.027]]}

Sum of the work: 8.853 eV. Energy above the relaxed shape: 9.040 eV

C=CCC1(C)OCCO1:

{"atoms": ["C", "C", "C", "C", "C", "O", "C", "C", "O", "H", "H", "H", "H", "H", "H", "H", "H", "H", "H", "H", "H"],
 "positions": [[-2.144, 0.471, -1.95], [-1.044, -0.213, -1.645], [-0.892, -1.047, -0.414], [0.164, -0.519, 0.552], [0.309, -1.406, 1.772], [-0.163, 0.793, 0.996], [0.753, 1.7, 0.401], [1.976, 0.832, 0.203], [1.341, -0.541, -0.183], [-3.009, 0.461, -1.299], [-2.212, 1.056, -2.857], [-0.19, -0.179, -2.312], [-1.839, -1.102, 0.124], [-0.602, -2.064, -0.688], [-0.621, -1.418, 2.335], [1.101, -1.021, 2.411], [0.557, -2.421, 1.467], [0.367, 2.066, -0.553], [0.908, 2.53, 1.087], [2.557, 0.747, 1.125], [2.623, 1.15, -0.61]],
 "displacements": [[0.0, 0.0, 0.0], [0.0, 0.0, 0.0], [0.0, 0.0, 0.0], [0.0, 0.0, 0.0], [0.0, 0.0, 0.0], [0.0, 0.0, 0.0], [0.0, 0.0, 0.0], [0.0, 0.0, 0.0], [-0.058, -0.125, -0.035], [0.0, 0.0, 0.0], [0.0, 0.0, 0.0], [0.0, 0.0, 0.0], [0.0, 0.0, 0.0], [0.0, 0.0, 0.0], [0.0, 0.0, 0.0], [0.0, 0.0, 0.0], [0.0, 0.0, 0.0], [0.0, 0.0, 0.0], [0.0, 0.0, 0.0], [0.0, 0.0, 0.0], [0.0, 0.0, 0.0]],
 "forces": [[-0.033, 0.006, 0.022], [0.027, 0.005, 0.009], [-0.514, -0.039, 0.233], [-1.041, -1.151, 0.049], [-0.2, 0.041, 0.147], [0.2, 0.034, -0.132], [-0.028, -0.571, -0.221], [-0.376, -1.444, -0.621], [2.183, 3.681, 0.694], [0.008, -0.004, -0.011], [0.005, 0.013, -0.009], [-0.011, -0.003, -0.001], [-0.087, -0.025, -0.067], [0.014, 0.031, 0.029], [-0.003, -0.016, 0.072], [0.011, 0.0, -0.004], [-0.005, 0.022, -0.012], [0.007, 0.017, 0.026], [0.075, -0.036, -0.006], [-0.158, -0.318, -0.124], [-0.074, -0.243, -0.071]],
 "work": [[0.0], [0.0], [0.0], [0.0], [0.0], [0.0], [0.0], [0.0], [0.306], [0.0], [0.0], [0.0], [0.0], [0.0], [0.0], [0.0], [0.0], [0.0], [0.0], [0.0], [0.0]]}

Sum of the work: 0.306 eV. Energy above the relaxed shape: 0.338 eV

CC(C)(C)[C@H]1C(=O)NC(=O)[C@@H]1[SiH3]:

{"atoms": ["C", "C", "C", "C", "C", "C", "O", "N", "C", "O", "C", "Si", "H", "H", "H", "H", "H", "H", "H", "H", "H", "H", "H", "H", "H", "H", "H"],
 "positions": [[2.02, -1.209, 0.891], [1.174, -0.015, 0.456], [0.858, 0.903, 1.647], [1.886, 0.752, -0.642], [-0.182, -0.546, -0.167], [-1.074, -1.247, 0.909], [-0.782, -2.221, 1.513], [-2.227, -0.54, 1.016], [-2.36, 0.492, 0.157], [-3.281, 1.317, 0.14], [-1.12, 0.573, -0.725], [-1.567, 0.213, -2.518], [2.216, -1.874, 0.028], [1.514, -1.82, 1.623], [2.946, -0.862, 1.279], [0.224, 1.755, 1.38], [1.83, 1.269, 2.022], [0.406, 0.302, 2.484], [1.389, 1.658, -0.924], [2.865, 1.047, -0.222], [2.076, 0.119, -1.534], [0.065, -1.336, -0.946], [-2.943, -0.827, 1.647], [-0.691, 1.555, -0.682], [-2.252, -1.037, -2.56], [-2.463, 1.338, -3.042], [-0.364, 0.205, -3.269]],
 "displacements": [[0.014, 0.0, 0.01], [0.036, 0.01, 0.005], [-0.017, 0.026, -0.007], [-0.01, 0.0, -0.015], [0.012, -0.002, -0.018], [-0.012, 0.005, 0.02], [0.024, 0.031, -0.001], [0.013, -0.001, 0.005], [-0.006, -0.048, 0.003], [0.009, 0.017, 0.018], [0.003, 0.023, -0.008], [0.032, -0.032, -0.002], [-0.003, -0.016, -0.002], [-0.005, -0.014, -0.023], [-0.01, -0.021, 0.009], [-0.016, 0.028, -0.019], [0.012, -0.005, -0.01], [0.006, -0.021, 0.019], [0.013, -0.002, 0.01], [-0.007, -0.002, 0.022], [0.021, -0.015, -0.022], [-0.001, -0.043, -0.043], [0.022, -0.028, -0.013], [0.001, 0.005, -0.022], [0.024, 0.028, 0.031], [0.016, 0.028, -0.022], [-0.012, 0.013, 0.035]],
 "forces": [[-0.694, -0.404, -0.939], [-1.547, -0.413, -0.519], [0.595, -0.786, 0.647], [1.375, -0.562, 0.242], [-0.036, -0.421, 0.004], [1.491, 1.249, -2.063], [0.105, -1.636, 1.255], [-0.654, -0.479, 0.481], [-0.785, 3.272, -0.928], [1.153, -1.687, 0.119], [-0.2, -1.606, 0.267], [-1.213, 1.932, 0.378], [0.027, 0.396, 0.317], [-0.1, -0.012, 0.291], [0.903, 0.237, 0.374], [0.101, -0.204, 0.121], [-0.493, 0.106, -0.042], [0.229, 0.682, -0.764], [-0.369, 0.419, -0.248], [-0.239, -0.031, -0.383], [-0.187, 0.396, 0.498], [-0.177, 0.841, 0.867], [-0.449, 0.009, 0.319], [0.06, 0.521, 0.182], [-0.405, -0.909, -0.098], [0.495, -0.751, 0.26], [1.015, -0.159, -0.639]],
 "work": [[0.01], [0.031], [0.018], [0.009], [0.0], [0.026], [0.025], [0.003], [0.078], [0.008], [0.02], [0.051], [0.004], [0.003], [0.005], [0.005], [0.003], [0.014], [0.004], [0.003], [0.01], [0.037], [0.007], [0.001], [0.019], [0.009], [0.018]]}

Sum of the work: 0.419 eV. Energy above the relaxed shape: 0.419 eV

N#C[C@](O)(Cc1ccco1)C(F)(F)F:

{"atoms": ["N", "C", "C", "O", "C", "C", "C", "C", "C", "O", "C", "F", "F", "F", "H", "H", "H", "H", "H", "H"],
 "positions": [[2.781, -0.548, -0.185], [1.723, -0.711, -0.613], [0.343, -0.809, -1.163], [0.065, 0.193, -2.096], [-0.644, -0.794, 0.064], [-0.497, 0.446, 0.852], [-0.127, 0.681, 2.122], [-0.178, 2.133, 2.289], [-0.591, 2.664, 1.109], [-0.808, 1.677, 0.212], [0.194, -2.143, -1.888], [0.518, -3.149, -1.105], [1.042, -2.163, -2.894], [-1.058, -2.316, -2.288], [-0.136, 1.004, -1.588], [-0.427, -1.624, 0.693], [-1.646, -0.878, -0.334], [0.106, -0.006, 2.851], [0.033, 2.744, 3.209], [-0.725, 3.617, 0.732]],
 "displacements": [[-0.012, 0.026, 0.01], [-0.003, -0.021, 0.011], [0.007, -0.01, -0.034], [0.004, -0.001, -0.022], [0.002, -0.017, 0.007], [0.016, -0.015, -0.01], [0.001, -0.03, -0.013], [-0.007, -0.001, -0.013], [-0.021, 0.021, -0.006], [-0.018, 0.039, -0.004], [-0.01, -0.012, -0.003], [0.007, 0.001, -0.025], [0.03, 0.01, 0.04], [-0.015, -0.012, 0.02], [0.021, -0.001, 0.013], [0.029, 0.008, -0.008], [0.004, -0.011, 0.027], [-0.052, 0.02, -0.012], [-0.035, 0.048, 0.024], [0.021, -0.022, -0.023]],
 "forces": [[0.345, -0.016, 0.211], [-0.421, 0.112, -0.521], [-0.578, 0.074, 1.145], [-0.007, 0.3, 0.532], [0.386, 0.922, -1.151], [-0.498, 1.142, -0.438], [-0.497, 2.673, -0.984], [0.085, 0.685, 1.097], [0.582, -2.005, 1.127], [0.304, -1.84, -0.212], [0.318, 0.686, 0.132], [-0.028, -0.666, 0.731], [-0.129, -0.152, -0.979], [0.097, -0.049, -0.379], [0.088, -0.398, -0.357], [0.115, -0.65, 0.485], [-0.253, -0.104, -0.124], [0.542, -1.345, 1.24], [-0.187, -0.997, -1.193], [-0.264, 1.628, -0.361]],
 "work": [[0.001], [0.003], [0.022], [0.006], [0.011], [0.01], [0.034], [0.008], [0.031], [0.038], [0.006], [0.01], [0.022], [0.004], [0.001], [0.003], [0.002], [0.035], [0.035], [0.017]]}

Sum of the work: 0.299 eV. Energy above the relaxed shape: 0.301 eV

CC#CN(C(=O)O)[N+](=O)[O-]:

{"atoms": ["C", "C", "C", "N", "C", "O", "O", "N", "O", "O", "H", "H", "H", "H"],
 "positions": [[-2.444, 1.405, -1.011], [-1.319, 0.701, -0.483], [-0.245, 0.135, 0.075], [0.621, -0.576, 0.166], [1.96, -0.854, -0.608], [1.919, -0.21, -1.63], [3.122, -1.351, 0.167], [0.709, -0.809, 1.587], [1.677, -1.545, 2.192], [-0.482, -0.796, 2.176], [-3.144, 1.658, -0.425], [-2.888, 0.968, -1.875], [-2.188, 2.472, -1.428], [2.619, -1.585, 0.924]],
 "displacements": [[-0.029, -0.066, 0.084], [-0.058, -0.063, 0.074], [0.066, -0.044, 0.184], [-0.149, -0.097, -0.213], [0.039, -0.178, -0.114], [0.065, 0.039, -0.03], [0.183, -0.038, 0.137], [0.045, 0.108, -0.125], [0.05, -0.024, 0.003], [-0.12, -0.128, -0.104], [0.052, 0.127, -0.085], [-0.074, 0.017, 0.087], [-0.044, -0.011, -0.039], [-0.106, -0.032, -0.032]],
 "forces": [[4.897, 2.067, -5.244], [6.187, -3.339, 3.222], [-20.858, 14.929, -8.832], [15.766, -11.675, 5.169], [1.711, 3.592, -0.141], [1.093, -2.538, 1.206], [-3.539, 1.827, -5.249], [-1.752, -6.095, 5.972], [-2.595, 2.836, -2.42], [4.514, 1.059, -1.847], [-5.102, 1.075, 5.047], [-0.183, -0.982, -0.556], [0.249, -1.738, 0.657], [-0.387, -1.018, 3.016]],
 "work": [[0.359], [-0.045], [1.829], [1.159], [0.278], [0.032], [0.718], [0.742], [0.103], [0.243], [0.279], [0.026], [0.009], [0.011]]}

Sum of the work: 5.743 eV. Energy above the relaxed shape: 6.239 eV